Molecules in contact, computed (isolated molecules, best geometry found, against the relaxed molecules far apart, machine-learned potential, ±0.4 kJ/mol)

pair                     binding energy (kJ/mol)  closest contact
CC(=O)CO[SiH3] with C=C  7.3                      H···H 2.60 Å